Electron affinities of radicals, calculated (isolated molecules, 298.15 K, machine-learned potential, ±2 kJ/mol)

| radical | anion | electron affinity (kJ/mol) |
| --- | --- | --- |
| O=C([CH]Cc1ccccc1)C=CCF | O=C(C=CCF)[CH-]Cc1ccccc1 | 227.0 |
| O=C[C](O)C(O)CO | O=C[C-](O)C(O)CO | 196.3 |
| [O]C(C=O)C(O)CO | O=CC([O-])C(O)CO | 321.2 |
| [O]C(CO)C(O)C=O | O=CC(O)C([O-])CO | 300.3 |
| [O]CC(O)C(O)C=O | O=CC(O)C(O)C[O-] | 273.6 |
| N#C[CH]C(O)C(O)C[N+](=O)[O-] | N#C[CH-]C(O)C(O)C[N+](=O)[O-] | 233.8 |
| N#CCC([O])C(O)C[N+](=O)[O-] | N#CCC([O-])C(O)C[N+](=O)[O-] | 348.7 |
| N#CCC(O)C([O])C[N+](=O)[O-] | N#CCC(O)C([O-])C[N+](=O)[O-] | 349.0 |
| CC(C)CC(C[NH])=NO | CC(C)CC(C[NH-])=NO | 110.2 |
| CC(C)CC(CN)=N[O] | CC(C)CC(CN)=N[O-] | 163.3 |
| [S]c1ccnc(S)n1 | [S-]c1ccnc(S)n1 | 316.4 |
| [S]c1nccc(S)n1 | [S-]c1nccc(S)n1 | 283.4 |
| [CH2]C(=O)CC=CC(=O)CS(C)(=O)=O | [CH2-]C(=O)CC=CC(=O)CS(C)(=O)=O | 253.2 |
| CC(=O)[CH]C=CC(=O)CS(C)(=O)=O | CC(=O)[CH-]C=CC(=O)CS(C)(=O)=O | 287.3 |
| CC(=O)CC=CC(=O)[CH]S(C)(=O)=O | CC(=O)CC=CC(=O)[CH-]S(C)(=O)=O | 326.0 |
| [CH2]S(=O)(=O)CC(=O)C=CCC(C)=O | [CH2-]S(=O)(=O)CC(=O)C=CCC(C)=O | 265.8 |
| [O]B(O)CC#COC(F)(F)F | [O-]B(O)CC#COC(F)(F)F | 328.2 |
| CSC1CCC(Cc2ccccc2)C[N]C1 | CSC1CCC(Cc2ccccc2)C[N-]C1 | 119.8 |
| [C]#CC(O)C(O)C=O | [C-]#CC(O)C(O)C=O | 354.2 |
| C#CC([O])C(O)C=O | C#CC([O-])C(O)C=O | 311.5 |
| C#CC(O)[C](O)C=O | C#CC(O)[C-](O)C=O | 187.3 |
| C#CC(O)C([O])C=O | C#CC(O)C([O-])C=O | 316.9 |